Computed proton affinities (gas phase, 298.15 K, ±0.5 kcal/mol):

C#Cc1ncccc1C(C)C

ion formed: atom; proton affinity (kcal/mol)
C#Cc1[nH+]cccc1C(C)C: N; 227.5

C#Cc1ncccc1C(F)(F)F

C#Cc1[nH+]cccc1C(F)(F)F: N; 215.2

C#Cc1ncccc1C(N)=O

C#Cc1[nH+]cccc1C(N)=O: N; 218.8
C#Cc1ncccc1C(N)=[OH+]: O; 211.7

C#Cc1ncccc1C=O

C#Cc1[nH+]cccc1C=O: N; 216.6
C#Cc1ncccc1C=[OH+]: O; 199.0

C#Cc1ncccc1CC

C#Cc1[nH+]cccc1CC: N; 226.5

C#Cc1ncccc1CN

C#Cc1[nH+]cccc1CN: N; 227.4
C#Cc1ncccc1C[NH3+]: N; 220.6

C#Cc1ncccc1CO

C#Cc1[nH+]cccc1CO: N; 225.9
C#Cc1ncccc1C[OH2+]: O; 192.9

C#Cc1ncccc1OC

C#Cc1[nH+]cccc1OC: N; 226.8
C#Cc1ncccc1[OH+]C: O; 186.8